Vibrations (calculated, isolated molecules, harmonic)

C#CCS(=O)(=O)NCC(C)C, C7H13NO2S:

Frequencies (harmonic, cm-1): 26, 38, 80, 96, 124, 173, 214, 225, 253, 290, 316, 325, 338, 402, 415, 422, 494, 519, 575, 638, 656, 672, 761, 840, 884, 904, 936, 943, 973, 979, 986, 1105, 1162, 1174, 1182, 1203, 1211, 1276, 1278, 1336, 1382, 1399, 1406, 1412, 1428, 1450, 1464, 1495, 1497, 1512, 1514, 1520, 2182, 3002, 3011, 3032, 3036, 3071, 3097, 3104, 3110, 3118, 3128, 3132, 3459, 3559
Zero-point energy: 520.0 kJ/mol
Entropy at 298.15 K (vibrations below 60 cm^-1 counted as 60): 471.0 J/(mol K)
Rotational constants (GHz): 1.394, 0.610, 0.497

COC(=O)[C@@](N)(C#N)Cc1cccs1, C9H10N2O2S:

Frequencies (harmonic, cm-1): 31, 55, 66, 86, 104, 142, 153, 170, 201, 234, 255, 262, 344, 364, 383, 429, 476, 490, 565, 598, 610, 633, 708, 718, 761, 767, 821, 856, 871, 908, 918, 933, 998, 1006, 1052, 1072, 1100, 1168, 1186, 1215, 1223, 1240, 1280, 1310, 1330, 1378, 1399, 1474, 1478, 1482, 1497, 1505, 1576, 1664, 1808, 2292, 3069, 3079, 3137, 3155, 3189, 3208, 3227, 3256, 3492, 3574
Zero-point energy: 478.7 kJ/mol
Entropy at 298.15 K (vibrations below 60 cm^-1 counted as 60): 499.4 J/(mol K)
Rotational constants (GHz): 0.982, 0.499, 0.401

CC(=O)C/C(=N\O)OC(C)=O, C6H9NO4:

Frequencies (harmonic, cm-1): 16, 58, 66, 91, 99, 114, 138, 178, 259, 324, 353, 398, 412, 435, 504, 519, 572, 601, 626, 697, 806, 862, 905, 921, 1005, 1033, 1045, 1055, 1073, 1179, 1222, 1261, 1282, 1329, 1399, 1407, 1416, 1460, 1468, 1480, 1486, 1488, 1725, 1782, 1824, 3054, 3066, 3069, 3132, 3140, 3145, 3170, 3187, 3844
Zero-point energy: 401.8 kJ/mol
Entropy at 298.15 K (vibrations below 60 cm^-1 counted as 60): 465.1 J/(mol K)
Rotational constants (GHz): 1.343, 0.971, 0.685

O=[N+]([O-])[C@@H](O)[C@@H](O)Cc1ccc(Cl)cc1, C9H10ClNO4:

Frequencies (harmonic, cm-1): 26, 44, 47, 84, 116, 130, 191, 252, 273, 287, 311, 319, 379, 411, 417, 446, 451, 479, 515, 566, 614, 643, 682, 731, 742, 798, 826, 844, 851, 857, 899, 966, 984, 999, 1036, 1096, 1106, 1122, 1130, 1163, 1189, 1201, 1230, 1263, 1310, 1315, 1324, 1338, 1356, 1385, 1408, 1440, 1442, 1459, 1501, 1533, 1611, 1621, 1648, 3046, 3076, 3100, 3153, 3172, 3194, 3213, 3215, 3738, 3759
Zero-point energy: 496.9 kJ/mol
Entropy at 298.15 K (vibrations below 60 cm^-1 counted as 60): 494.0 J/(mol K)
Rotational constants (GHz): 1.195, 0.251, 0.234

Nc1nc(N[C@@]23CCCCCN[C@H]2[C@@H](S)CNC3)n[nH]1, C12H23N7S:

Frequencies (harmonic, cm-1): 37, 44, 45, 72, 89, 128, 132, 173, 199, 218, 242, 271, 275, 292, 300, 313, 329, 343, 345, 362, 377, 410, 418, 439, 462, 468, 482, 543, 556, 583, 618, 641, 664, 688, 729, 753, 765, 780, 798, 810, 830, 862, 881, 883, 898, 906, 934, 967, 975, 992, 1012, 1021, 1043, 1056, 1076, 1079, 1092, 1114, 1119, 1133, 1147, 1158, 1161, 1173, 1184, 1196, 1228, 1233, 1253, 1276, 1288, 1305, 1315, 1320, 1326, 1335, 1339, 1351, 1371, 1383, 1387, 1398, 1405, 1414, 1419, 1430, 1468, 1484, 1486, 1486, 1499, 1500, 1505, 1510, 1511, 1516, 1526, 1609, 1627, 1671, 2688, 2943, 2964, 3015, 3025, 3027, 3035, 3041, 3045, 3052, 3055, 3060, 3077, 3082, 3091, 3098, 3117, 3504, 3507, 3539, 3566, 3669, 3694
Zero-point energy: 981.9 kJ/mol
Entropy at 298.15 K (vibrations below 60 cm^-1 counted as 60): 576.6 J/(mol K)
Rotational constants (GHz): 0.416, 0.246, 0.202

Nc1nc(N[C@@]23CCCCCN[C@H]2[C@H](S)CNC3)n[nH]1, C12H23N7S:

Frequencies (harmonic, cm-1): 18, 45, 66, 74, 104, 109, 143, 176, 190, 211, 233, 238, 245, 255, 273, 296, 323, 325, 331, 358, 380, 391, 412, 431, 444, 473, 497, 510, 531, 559, 626, 650, 684, 712, 732, 752, 763, 780, 794, 813, 833, 861, 872, 885, 898, 916, 922, 949, 964, 992, 1012, 1024, 1035, 1065, 1075, 1079, 1093, 1114, 1118, 1142, 1148, 1154, 1161, 1185, 1196, 1200, 1221, 1236, 1256, 1278, 1287, 1303, 1312, 1319, 1325, 1344, 1362, 1366, 1377, 1380, 1386, 1395, 1401, 1406, 1409, 1420, 1473, 1477, 1479, 1487, 1491, 1494, 1499, 1506, 1509, 1518, 1526, 1610, 1621, 1672, 2681, 2984, 3003, 3017, 3021, 3023, 3025, 3027, 3048, 3050, 3063, 3065, 3068, 3072, 3077, 3100, 3129, 3505, 3518, 3519, 3569, 3672, 3692
Zero-point energy: 980.4 kJ/mol
Entropy at 298.15 K (vibrations below 60 cm^-1 counted as 60): 581.8 J/(mol K)
Rotational constants (GHz): 0.489, 0.211, 0.177